Conformers (calculated, gas phase, atoms numbered as in the SMILES, hydrogens last, ±0.004 eV)

**C=CC[C@@H](N)Cc1ccco1**

{"conformer": "1", "shape": "C1-C2-C3-C4 -113°; C2-C3-C4-N5 65°; C3-C4-N5-H18 -178°; C3-C4-C6-C7 177°; C4-C6-C7-C8 103°", "energy_above_the_lowest_ev": 0.000}
{"conformer": "2", "shape": "C1-C2-C3-C4 108°; C2-C3-C4-N5 59°; C3-C4-N5-H18 -69°; C3-C4-C6-C7 176°; C4-C6-C7-C8 106°", "energy_above_the_lowest_ev": 0.036}
{"conformer": "3", "shape": "C1-C2-C3-C4 -124°; C2-C3-C4-N5 -64°; C3-C4-N5-H18 -67°; C3-C4-C6-C7 175°; C4-C6-C7-C8 106°", "energy_above_the_lowest_ev": 0.044}
{"conformer": "4", "shape": "C1-C2-C3-C4 104°; C2-C3-C4-N5 -65°; C3-C4-N5-H18 58°; C3-C4-C6-C7 174°; C4-C6-C7-C8 105°", "energy_above_the_lowest_ev": 0.056}
{"conformer": "5", "shape": "C1-C2-C3-C4 117°; C2-C3-C4-N5 171°; C3-C4-N5-H18 175°; C3-C4-C6-C7 168°; C4-C6-C7-C8 -108°", "energy_above_the_lowest_ev": 0.060}

**C=CC[C@@H](N)[S@@](C)=O**

{"conformer": "1", "shape": "C1-C2-C3-C4 111°; C2-C3-C4-N5 -57°; C3-C4-N5-H15 50°; C3-C4-S6-C7 81°", "energy_above_the_lowest_ev": 0.000}
{"conformer": "2", "shape": "C1-C2-C3-C4 -112°; C2-C3-C4-N5 174°; C3-C4-N5-H15 -168°; C3-C4-S6-C7 169°", "energy_above_the_lowest_ev": 0.009}
{"conformer": "3", "shape": "C1-C2-C3-C4 124°; C2-C3-C4-N5 69°; C3-C4-N5-H15 55°; C3-C4-S6-C7 82°", "energy_above_the_lowest_ev": 0.009}
{"conformer": "4", "shape": "C1-C2-C3-C4 -108°; C2-C3-C4-N5 64°; C3-C4-N5-H15 71°; C3-C4-S6-C7 172°", "energy_above_the_lowest_ev": 0.016}
{"conformer": "5", "shape": "C1-C2-C3-C4 119°; C2-C3-C4-N5 173°; C3-C4-N5-H15 167°; C3-C4-S6-C7 94°; hydrogen bond N5-H···O8 2.27 Å", "energy_above_the_lowest_ev": 0.022}

19
C=CC[C@@H](N)[S@@](C)=O conformer 1, 0.000 eV
C 2.12 0.16 -2.12
C 1.16 0.60 -1.30
C -0.14 -0.11 -1.10
C -0.29 -0.71 0.30
N 0.78 -1.62 0.60
S -0.35 0.62 1.60
C -2.09 1.03 1.40
O -0.25 -0.14 2.88
H 3.05 0.70 -2.23
H 2.00 -0.75 -2.69
H 1.32 1.51 -0.74
H -0.98 0.57 -1.29
H -0.23 -0.93 -1.81
H -1.24 -1.23 0.40
H 1.68 -1.20 0.40
H 0.75 -1.87 1.58
H -2.26 1.44 0.40
H -2.68 0.13 1.57
H -2.33 1.78 2.15

19
C=CC[C@@H](N)[S@@](C)=O conformer 2, 0.009 eV
C -0.28 -0.10 3.20
C -0.74 -0.31 1.96
C 0.02 -1.05 0.92
C 0.50 -0.18 -0.24
N 1.34 -0.93 -1.12
S -1.02 0.43 -1.12
C -0.22 1.66 -2.16
O -1.39 -0.70 -2.02
H -0.86 0.45 3.93
H 0.68 -0.48 3.51
H -1.71 0.09 1.69
H 0.91 -1.52 1.35
H -0.59 -1.86 0.49
H 1.02 0.70 0.14
H 1.83 -0.34 -1.77
H 0.76 -1.57 -1.66
H -0.98 2.04 -2.83
H 0.57 1.19 -2.73
H 0.17 2.46 -1.53

19
C=CC[C@@H](N)[S@@](C)=O conformer 3, 0.009 eV
C 1.11 -2.81 0.16
C 0.56 -1.83 0.87
C 0.77 -0.37 0.58
C -0.55 0.36 0.37
N -1.30 0.45 1.59
S -0.23 2.07 -0.28
C -0.04 1.61 -2.00
O -1.55 2.76 -0.17
H 0.92 -3.85 0.39
H 1.76 -2.59 -0.68
H -0.10 -2.06 1.70
H 1.29 0.11 1.42
H 1.41 -0.27 -0.29
H -1.16 -0.13 -0.39
H -0.75 0.88 2.32
H -2.11 1.04 1.44
H 0.15 2.53 -2.56
H -0.96 1.15 -2.34
H 0.81 0.94 -2.12

19
C=CC[C@@H](N)[S@@](C)=O conformer 4, 0.016 eV
C 0.02 -2.50 -1.88
C -0.75 -1.47 -1.54
C -0.25 -0.08 -1.29
C -0.30 0.26 0.21
N 0.55 -0.55 1.05
S 0.25 1.99 0.38
C -0.13 2.17 2.13
O 1.73 1.94 0.26
H -0.38 -3.49 -2.03
H 1.09 -2.36 -2.05
H -1.81 -1.64 -1.38
H -0.86 0.64 -1.83
H 0.78 0.02 -1.63
H -1.33 0.23 0.57
H 1.52 -0.28 0.87
H 0.46 -1.53 0.80
H 0.38 1.38 2.68
H -1.21 2.12 2.26
H 0.24 3.15 2.42

**C=CC[C@@H](N)SC**

{"conformer": "1", "shape": "C1-C2-C3-C4 111°; C2-C3-C4-N5 -61°; C3-C4-N5-H14 56°; C3-C4-S6-C7 67°", "energy_above_the_lowest_ev": 0.000}
{"conformer": "2", "shape": "C1-C2-C3-C4 -112°; C2-C3-C4-N5 63°; C3-C4-N5-H14 -57°; C3-C4-S6-C7 174°", "energy_above_the_lowest_ev": 0.010}
{"conformer": "3", "shape": "C1-C2-C3-C4 122°; C2-C3-C4-N5 66°; C3-C4-N5-H14 -179°; C3-C4-S6-C7 70°", "energy_above_the_lowest_ev": 0.022}
{"conformer": "4", "shape": "C1-C2-C3-C4 -118°; C2-C3-C4-N5 175°; C3-C4-N5-H14 57°; C3-C4-S6-C7 -58°", "energy_above_the_lowest_ev": 0.031}
{"conformer": "5", "shape": "C1-C2-C3-C4 123°; C2-C3-C4-N5 65°; C3-C4-N5-H14 61°; C3-C4-S6-C7 -60°", "energy_above_the_lowest_ev": 0.036}

18
C=CC[C@@H](N)SC conformer 1, 0.000 eV
C 2.48 1.24 -0.45
C 1.49 0.34 -0.56
C 0.70 -0.16 0.60
C -0.75 0.31 0.60
N -0.80 1.75 0.65
S -1.70 -0.31 -0.85
C -1.74 -2.08 -0.48
H 2.76 1.64 0.51
H 3.02 1.58 -1.32
H 1.22 -0.04 -1.54
H 1.15 0.19 1.54
H 0.72 -1.26 0.62
H -1.26 -0.09 1.48
H -0.26 2.15 -0.10
H -1.75 2.08 0.58
H -0.77 -2.54 -0.62
H -2.09 -2.24 0.53
H -2.44 -2.53 -1.17

18
C=CC[C@@H](N)SC conformer 2, 0.010 eV
C -2.21 1.78 -1.18
C -1.52 0.65 -1.36
C -1.20 -0.32 -0.27
C 0.31 -0.35 0.03
N 0.86 0.89 0.52
S 0.59 -1.68 1.23
C 2.39 -1.66 1.27
H -2.60 2.05 -0.21
H -2.41 2.45 -2.00
H -1.15 0.40 -2.35
H -1.52 -1.33 -0.55
H -1.73 -0.05 0.65
H 0.84 -0.61 -0.89
H 0.68 1.64 -0.15
H 0.40 1.15 1.38
H 2.70 -2.38 2.02
H 2.75 -0.67 1.54
H 2.80 -1.95 0.31

18
C=CC[C@@H](N)SC conformer 3, 0.022 eV
C 1.10 -2.54 -0.60
C 0.18 -1.92 0.14
C 0.32 -0.50 0.62
C -0.84 0.37 0.15
N -2.07 -0.07 0.79
S -0.55 2.14 0.50
C 0.76 2.50 -0.70
H 0.96 -3.56 -0.93
H 2.01 -2.04 -0.90
H -0.73 -2.44 0.42
H 1.26 -0.09 0.26
H 0.34 -0.46 1.71
H -0.96 0.27 -0.93
H -2.85 0.49 0.48
H -2.00 0.04 1.79
H 0.94 3.57 -0.65
H 1.68 1.98 -0.45
H 0.44 2.24 -1.70

18
C=CC[C@@H](N)SC conformer 4, 0.031 eV
C -1.76 0.23 -2.40
C -1.29 0.29 -1.15
C 0.17 0.31 -0.82
C 0.63 -0.88 0.01
N 2.07 -0.82 0.16
S -0.30 -1.09 1.58
C -0.01 0.51 2.36
H -1.10 0.19 -3.25
H -2.83 0.21 -2.60
H -1.98 0.32 -0.32
H 0.42 1.23 -0.28
H 0.76 0.31 -1.74
H 0.39 -1.80 -0.52
H 2.34 0.07 0.58
H 2.40 -1.55 0.77
H -0.40 0.43 3.37
H -0.54 1.31 1.84
H 1.05 0.74 2.41

**C=CC[C@@H](N)c1ccc(C(F)(F)F)cc1**

{"conformer": "1", "shape": "C1-C2-C3-C4 -116°; C2-C3-C4-N5 180°; C3-C4-N5-H22 -59°; C3-C4-C6-C7 102°; C8-C9-C10-F11 -27°", "energy_above_the_lowest_ev": 0.000}
{"conformer": "2", "shape": "C1-C2-C3-C4 115°; C2-C3-C4-N5 176°; C3-C4-N5-H22 -58°; C3-C4-C6-C7 -74°; C8-C9-C10-F11 -147°", "energy_above_the_lowest_ev": 0.011}
{"conformer": "3", "shape": "C1-C2-C3-C4 14°; C2-C3-C4-N5 68°; C3-C4-N5-H22 -56°; C3-C4-C6-C7 -82°; C8-C9-C10-F11 36°", "energy_above_the_lowest_ev": 0.024}
{"conformer": "4", "shape": "C1-C2-C3-C4 123°; C2-C3-C4-N5 -57°; C3-C4-N5-H22 -46°; C3-C4-C6-C7 84°; C8-C9-C10-F11 89°", "energy_above_the_lowest_ev": 0.050}
{"conformer": "5", "shape": "C1-C2-C3-C4 117°; C2-C3-C4-N5 173°; C3-C4-N5-H22 177°; C3-C4-C6-C7 111°; C8-C9-C10-F11 -17°", "energy_above_the_lowest_ev": 0.050}

**C=CC[C@@H](N)c1ccc(N)cc1**

{"conformer": "1", "shape": "C1-C2-C3-C4 -111°; C2-C3-C4-N5 65°; C3-C4-N5-H19 -56°; C3-C4-C6-C7 102°; C8-C9-N10-H23 27°", "energy_above_the_lowest_ev": 0.000}
{"conformer": "2", "shape": "C1-C2-C3-C4 -118°; C2-C3-C4-N5 179°; C3-C4-N5-H19 -180°; C3-C4-C6-C7 106°; C8-C9-N10-H23 -27°", "energy_above_the_lowest_ev": 0.025}
{"conformer": "3", "shape": "C1-C2-C3-C4 109°; C2-C3-C4-N5 -66°; C3-C4-N5-H19 172°; C3-C4-C6-C7 82°; C8-C9-N10-H23 156°", "energy_above_the_lowest_ev": 0.044}
{"conformer": "4", "shape": "C1-C2-C3-C4 115°; C2-C3-C4-N5 174°; C3-C4-N5-H19 -62°; C3-C4-C6-C7 106°; C8-C9-N10-H23 -26°", "energy_above_the_lowest_ev": 0.045}
{"conformer": "5", "shape": "C1-C2-C3-C4 14°; C2-C3-C4-N5 68°; C3-C4-N5-H19 -58°; C3-C4-C6-C7 100°; C8-C9-N10-H23 27°", "energy_above_the_lowest_ev": 0.058}

**C=CCC[C@@H](N)C(N)=O**

{"conformer": "1", "shape": "C1-C2-C3-C4 -122°; C2-C3-C4-C5 58°; C3-C4-C5-N6 65°; C4-C5-N6-H18 -165°; C4-C5-C7-N8 -106°", "energy_above_the_lowest_ev": 0.000}
{"conformer": "2", "shape": "C1-C2-C3-C4 124°; C2-C3-C4-C5 -55°; C3-C4-C5-N6 -48°; C4-C5-N6-H18 51°; C4-C5-C7-N8 -151°", "energy_above_the_lowest_ev": 0.015}
{"conformer": "3", "shape": "C1-C2-C3-C4 -118°; C2-C3-C4-C5 179°; C3-C4-C5-N6 -60°; C4-C5-N6-H18 -40°; C4-C5-C7-N8 -112°", "energy_above_the_lowest_ev": 0.018}
{"conformer": "4", "shape": "C1-C2-C3-C4 120°; C2-C3-C4-C5 180°; C3-C4-C5-N6 66°; C4-C5-N6-H18 38°; C4-C5-C7-N8 -137°", "energy_above_the_lowest_ev": 0.024}
{"conformer": "5", "shape": "C1-C2-C3-C4 130°; C2-C3-C4-C5 -60°; C3-C4-C5-N6 176°; C4-C5-N6-H18 -173°; C4-C5-C7-N8 101°", "energy_above_the_lowest_ev": 0.032}